## Conformers (computed, gas phase, atoms numbered as in the SMILES, hydrogens last, ±0.4 kJ/mol)

### NC[C@@H](CC=O)CC1CCC1

conformer	shape	energy above the lowest (kJ/mol)
1	H12-N1-C2-C3 -81°; N1-C2-C3-C4 50°; C2-C3-C4-C5 57°; C3-C4-C5-O6 -91°; C2-C3-C7-C8 64°	0.00
2	H12-N1-C2-C3 171°; N1-C2-C3-C4 169°; C2-C3-C4-C5 -70°; C3-C4-C5-O6 122°; C2-C3-C7-C8 162°	1.16
3	H12-N1-C2-C3 -54°; N1-C2-C3-C4 -58°; C2-C3-C4-C5 -55°; C3-C4-C5-O6 111°; C2-C3-C7-C8 60°	1.67
4	H12-N1-C2-C3 63°; N1-C2-C3-C4 174°; C2-C3-C4-C5 -146°; C3-C4-C5-O6 14°; C2-C3-C7-C8 174°	2.01
5	H12-N1-C2-C3 170°; N1-C2-C3-C4 170°; C2-C3-C4-C5 -66°; C3-C4-C5-O6 126°; C2-C3-C7-C8 164°	3.52

### C#CCc1ccc(CC#N)cc1

conformer	shape	energy above the lowest (kJ/mol)
1	C2-C3-C4-C5 84°; C6-C7-C8-C9 176°	0.00
2	C2-C3-C4-C5 -95°; C6-C7-C8-C9 -179°	0.13
3	C2-C3-C4-C5 -94°; C6-C7-C8-C9 -77°	2.16
4	C2-C3-C4-C5 90°; C6-C7-C8-C9 90°	2.25